**Isomers, computed (isolated molecules, 298.15 K)**

C7H11N (±1.5 kJ/mol)

| isomer | ΔH relative to the lowest isomer listed (kJ/mol) |
| --- | --- |
| C#C/C=N\CC(C)C | 0.0 |
| C#CC/C=N/CCC | 1.7 |
| CC#C/C=C/N(C)C | 8.6 |
| C#CC/C=C/N(C)C | 41.0 |

C9H14O2 (±0.9 kJ/mol)

| isomer | ΔH relative to the lowest isomer listed (kJ/mol) |
| --- | --- |
| CO[C@H]1CC[C@@H](C2CC2)C1=O | 0.0 |
| CO[C@H]1CC[C@H](C2CC2)C1=O | 0.8 |

C3H5F3O3Si (±1.9 kJ/mol)

| isomer | ΔH relative to the lowest isomer listed (kJ/mol) |
| --- | --- |
| O=C(O)[SiH2]OCC(F)(F)F | 0.0 |
| O=C(O)CO[SiH2]C(F)(F)F | 7.9 |

C17H20N4OS (±4 kJ/mol)

| isomer | ΔH relative to the lowest isomer listed (kJ/mol) |
| --- | --- |
| O=C(Cn1ccnc1)[C@H]1Cc2nccnc2[C@H]2CCCC[C@@H]2S1 | 0.0 |
| CN(C)c1cc(C=O)cc(/N=C/[C@H]2CCc3nc[nH]c3SC2)c1 | 62.4 |
| CN1CC[C@]2(Oc3ncnnc3Cc3ccccc3)SCC[C@H]12 | 88.6 |
| C[C@H]1Cc2c(OC[C@H]3CCCS3)cnc(/C=N/c3ncc[nH]3)c21 | 124.1 |
| N#C[C@]1(C#Cc2nncs2)CCC[C@H]1C(=O)NC1CCCCC1 | 157.3 |

C4H5F4N (±0.8 kJ/mol)

| isomer | ΔH relative to the lowest isomer listed (kJ/mol) |
| --- | --- |
| FCC/N=C/C(F)(F)F | 0.0 |
| FCC/N=C\C(F)(F)F | 14.8 |

C3H8NO2P (±1.4 kJ/mol)

| isomer | ΔH relative to the lowest isomer listed (kJ/mol) |
| --- | --- |
| CC(=O)OC[P@H]N | 0.0 |
| CP(C)CON=O | 286.2 |